Relaxed molecules: calculated positions (bohr); atoms in the order of the SMILES, hydrogens last

CSc1ccc(-c2ccco2)cc1:

Aromatic bonds: C3:C4, C3:C13, C4:C5, C5:C6, C6:C12, C7:C8, C7:O11, C8:C9, C9:C10, C10:O11, C12:C13

atom x y z
C1 -6.595 2.511 5.061
S2 -6.302 3.422 1.807
C3 -3.494 1.915 0.880
C4 -2.008 0.418 2.453
C5 0.202 -0.682 1.545
C6 0.973 -0.316 -0.946
C7 3.284 -1.451 -1.909
C8 4.479 -1.354 -4.189
C9 6.692 -2.885 -3.961
C10 6.678 -3.795 -1.569
O11 4.620 -2.945 -0.289
C12 -0.535 1.187 -2.521
C13 -2.727 2.284 -1.627
H14 -6.816 0.477 5.248
H15 -8.296 3.438 5.745
H16 -4.987 3.161 6.163
H17 -2.543 0.090 4.395
H18 1.340 -1.830 2.791
H19 3.867 -0.320 -5.826
H20 8.096 -3.253 -5.382
H21 7.927 -5.013 -0.532
H22 0.018 1.496 -4.464
H23 -3.865 3.442 -2.870

Nc1ccc(/C=[O+]\[O-])cc1:

Double bond: C6=O7
Aromatic bonds: C2:C3, C2:C10, C3:C4, C4:C5, C5:C9, C9:C10

atom x y z
N1 5.613 0.001 -0.932
C2 3.036 -0.032 -0.589
C3 1.405 0.098 -2.678
C4 -1.168 0.164 -2.315
C5 -2.228 0.108 0.128
C6 -4.917 0.196 0.238
O7 -6.379 0.180 2.154
O8 -5.344 0.053 4.519
C9 -0.584 -0.021 2.217
C10 1.999 -0.087 1.844
H11 6.259 -0.510 -2.641
H12 6.674 -0.623 0.512
H13 2.182 0.153 -4.568
H14 -2.408 0.261 -3.939
H15 -5.995 0.300 -1.499
H16 -1.393 -0.066 4.082
H17 3.250 -0.178 3.460

O=C(CC1CC1)O/N=C/CCO:

Double bonds: O1=C2, N8=C9

atom x y z
O1 -1.552 0.678 -2.256
C2 0.152 1.242 -0.889
C3 2.351 2.937 -1.522
C4 2.722 3.213 -4.320
C5 5.292 3.916 -5.289
C6 4.282 1.287 -5.691
O7 0.393 0.443 1.564
N8 -1.754 -0.918 2.388
C9 -1.255 -2.067 4.439
C10 -3.278 -3.594 5.681
C11 -5.818 -3.474 4.339
O12 -5.737 -4.498 1.880
H13 1.977 4.763 -0.634
H14 4.047 2.185 -0.623
H15 1.115 3.957 -5.333
H16 6.783 4.156 -3.915
H17 5.405 5.156 -6.904
H18 5.100 -0.219 -4.582
H19 3.709 0.753 -7.574
H20 0.623 -1.967 5.270
H21 -3.484 -2.938 7.630
H22 -2.632 -5.555 5.783
H23 -6.490 -1.521 4.304
H24 -7.182 -4.596 5.394
H25 -4.772 -3.340 0.861

c1ccc(CSSCC2CCC2)cc1:

Aromatic bonds: C1:C2, C1:C14, C2:C3, C3:C4, C4:C13, C13:C14

atom x y z
C1 5.929 -1.991 -1.141
C2 4.615 -2.792 -3.268
C3 2.332 -4.072 -3.003
C4 1.339 -4.554 -0.614
C5 -1.186 -5.795 -0.345
S6 -3.698 -3.576 0.495
S7 -3.678 -1.085 -2.422
C8 -1.431 1.329 -1.437
C9 -2.212 2.707 0.929
C10 -0.664 5.061 1.711
C11 -3.166 6.301 2.560
C12 -4.588 4.397 0.864
C13 2.678 -3.755 1.516
C14 4.958 -2.484 1.256
H15 7.703 -0.998 -1.343
H16 5.360 -2.420 -5.134
H17 1.296 -4.676 -4.659
H18 -1.202 -7.154 1.206
H19 -1.730 -6.763 -2.076
H20 -1.397 2.626 -3.045
H21 0.438 0.481 -1.252
H22 -2.325 1.379 2.503
H23 0.105 6.009 0.049
H24 0.832 4.818 3.099
H25 -3.535 5.942 4.552
H26 -3.419 8.304 2.181
H27 -6.354 3.603 1.550
H28 -4.884 5.156 -1.031
H29 1.907 -4.108 3.376
H30 5.981 -1.879 2.918

C[S@](=O)CSC[C@@H]1CO1:

Double bond: S2=O3

atom x y z
C1 4.002 3.755 -2.296
S2 3.711 2.230 0.726
O3 4.139 -0.503 0.264
C4 0.326 2.691 0.989
S5 -0.893 1.167 3.767
C6 -1.138 -2.053 2.616
C7 -3.349 -2.438 0.893
C8 -3.173 -4.149 -1.272
O9 -3.084 -1.467 -1.622
H10 5.970 3.597 -2.856
H11 3.473 5.737 -2.127
H12 2.799 2.773 -3.645
H13 -0.013 4.715 1.179
H14 -0.582 1.955 -0.706
H15 -1.360 -3.208 4.308
H16 0.630 -2.551 1.695
H17 -5.197 -2.085 1.708
H18 -4.862 -5.050 -1.987
H19 -1.403 -5.112 -1.630

CCC(=O)N(C)CC#N:

Double bond: C3=O4
Triple bond: C8#N9

atom x y z
C1 -1.650 4.315 2.919
C2 -1.579 1.581 2.052
C3 0.696 1.057 0.393
O4 2.216 2.698 -0.143
N5 0.996 -1.387 -0.446
C6 -0.937 -3.319 -0.261
C7 2.982 -1.843 -2.263
C8 1.984 -1.961 -4.859
N9 1.114 -2.097 -6.859
H10 -1.722 5.588 1.309
H11 0.031 4.783 4.001
H12 -3.306 4.638 4.095
H13 -1.534 0.304 3.672
H14 -3.285 1.112 0.991
H15 -2.022 -3.090 1.461
H16 -0.025 -5.162 -0.197
H17 -2.216 -3.283 -1.880
H18 4.338 -0.306 -2.130
H19 3.921 -3.627 -1.848